Bond lengths and angles (computed, gas phase, atoms numbered as in the SMILES, hydrogens last)

**C=C[C@H](S/C=C\CN)C(=O)O**

bond: length (Å)
C1=C2: 1.331
C2-C3: 1.492
C3-S4: 1.834
S4-C5: 1.757
C5=C6: 1.337
C6-C7: 1.499
C7-N8: 1.463
C3-C9: 1.508
C9=O10: 1.204
C9-O11: 1.344
C1-H12: 1.080
C1-H13: 1.082
C2-H14: 1.082
C3-H15: 1.089
C5-H16: 1.083
C6-H17: 1.085
C7-H18: 1.090
C7-H19: 1.091
N8-H20: 1.012
N8-H21: 1.012
O11-H22: 0.966

angle: value (degrees)
C1-C2-C3: 122.9
C2-C3-S4: 112.6
C2-C3-C9: 112.4
S4-C3-C9: 107.5
C3-S4-C5: 100.6
S4-C5-C6: 123.2
C5-C6-C7: 126.5
C6-C7-N8: 114.0
C3-C9-O10: 124.9
C3-C9-O11: 111.9
O10-C9-O11: 123.2

**C=C[C@H](S/C=C/CN)P(C)C**

bond: length (Å)
C1=C2: 1.334
C2-C3: 1.490
C3-S4: 1.824
S4-C5: 1.752
C5=C6: 1.336
C6-C7: 1.500
C7-N8: 1.464
C3-P9: 1.864
P9-C10: 1.836
P9-C11: 1.835
C1-H12: 1.082
C1-H13: 1.080
C2-H14: 1.084
C3-H15: 1.094
C5-H16: 1.086
C6-H17: 1.086
C7-H18: 1.091
C7-H19: 1.090
N8-H20: 1.012
N8-H21: 1.012
C10-H22: 1.088
C10-H23: 1.090
C10-H24: 1.091
C11-H25: 1.091
C11-H26: 1.088
C11-H27: 1.090

angle: value (degrees)
C1-C2-C3: 123.8
C2-C3-S4: 110.6
C2-C3-P9: 111.2
S4-C3-P9: 106.6
C3-S4-C5: 99.7
S4-C5-C6: 123.0
C5-C6-C7: 123.2
C6-C7-N8: 114.6
C3-P9-C10: 98.0
C3-P9-C11: 98.8
C10-P9-C11: 99.0

**C=C[C@H](S/C=C\CN)P(C)C**

bond: length (Å)
C1=C2: 1.334
C2-C3: 1.490
C3-S4: 1.824
S4-C5: 1.754
C5=C6: 1.337
C6-C7: 1.493
C7-N8: 1.464
C3-P9: 1.865
P9-C10: 1.836
P9-C11: 1.836
C1-H12: 1.080
C1-H13: 1.082
C2-H14: 1.085
C3-H15: 1.094
C5-H16: 1.083
C6-H17: 1.083
C7-H18: 1.092
C7-H19: 1.096
N8-H20: 1.011
N8-H21: 1.012
C10-H22: 1.088
C10-H23: 1.091
C10-H24: 1.090
C11-H25: 1.090
C11-H26: 1.088
C11-H27: 1.091

angle: value (degrees)
C1-C2-C3: 123.8
C2-C3-S4: 110.7
C2-C3-P9: 111.3
S4-C3-P9: 106.6
C3-S4-C5: 99.2
S4-C5-C6: 124.4
C5-C6-C7: 125.7
C6-C7-N8: 109.5
C3-P9-C10: 98.7
C3-P9-C11: 97.9
C10-P9-C11: 99.0

**C=C[C@H](S/C=C/CN)c1ccccc1**

bond: length (Å)
C1=C2: 1.333
C2-C3: 1.495
C3-S4: 1.837
S4-C5: 1.751
C5=C6: 1.336
C6-C7: 1.500
C7-N8: 1.464
C3-C9: 1.508
C9:C10: 1.392
C10:C11: 1.391
C11:C12: 1.390
C12:C13: 1.391
C13:C14: 1.389
C14:C9: 1.396
C1-H15: 1.080
C1-H16: 1.082
C2-H17: 1.084
C3-H18: 1.090
C5-H19: 1.085
C6-H20: 1.086
C7-H21: 1.091
C7-H22: 1.091
N8-H23: 1.012
N8-H24: 1.012
C10-H25: 1.082
C11-H26: 1.081
C12-H27: 1.081
C13-H28: 1.081
C14-H29: 1.082

angle: value (degrees)
C1-C2-C3: 123.4
C2-C3-S4: 110.7
C2-C3-C9: 112.8
S4-C3-C9: 107.0
C3-S4-C5: 100.3
S4-C5-C6: 122.7
C5-C6-C7: 123.2
C6-C7-N8: 114.5
C3-C9-C10: 120.0
C3-C9-C14: 121.0
C10-C9-C14: 119.1
C9-C10-C11: 120.6
C10-C11-C12: 120.0
C11-C12-C13: 119.7

**C=C[C@H](S/C=C\CN)c1ccccc1**

bond: length (Å)
C1=C2: 1.333
C2-C3: 1.495
C3-S4: 1.836
S4-C5: 1.752
C5=C6: 1.337
C6-C7: 1.493
C7-N8: 1.464
C3-C9: 1.508
C9:C10: 1.396
C10:C11: 1.389
C11:C12: 1.391
C12:C13: 1.390
C13:C14: 1.391
C14:C9: 1.392
C1-H15: 1.083
C1-H16: 1.080
C2-H17: 1.084
C3-H18: 1.090
C5-H19: 1.083
C6-H20: 1.083
C7-H21: 1.092
C7-H22: 1.096
N8-H23: 1.011
N8-H24: 1.012
C10-H25: 1.082
C11-H26: 1.081
C12-H27: 1.081
C13-H28: 1.081
C14-H29: 1.082

angle: value (degrees)
C1-C2-C3: 123.5
C2-C3-S4: 110.8
C2-C3-C9: 112.6
S4-C3-C9: 106.9
C3-S4-C5: 100.0
S4-C5-C6: 124.1
C5-C6-C7: 125.7
C6-C7-N8: 109.7
C3-C9-C10: 120.9
C3-C9-C14: 120.1
C10-C9-C14: 119.1
C9-C10-C11: 120.4
C10-C11-C12: 120.2
C11-C12-C13: 119.7

**C=C[C@H](S/C=C/CO)C(C)(C)C**

bond: length (Å)
C1=C2: 1.333
C2-C3: 1.494
C3-S4: 1.834
S4-C5: 1.747
C5=C6: 1.336
C6-C7: 1.493
C7-O8: 1.423
C3-C9: 1.548
C9-C10: 1.528
C9-C11: 1.529
C9-C12: 1.528
C1-H13: 1.080
C1-H14: 1.083
C2-H15: 1.084
C3-H16: 1.094
C5-H17: 1.086
C6-H18: 1.084
C7-H19: 1.094
C7-H20: 1.089
O8-H21: 0.960
C10-H22: 1.091
C10-H23: 1.090
C10-H24: 1.089
C11-H25: 1.090
C11-H26: 1.089
C11-H27: 1.091
C12-H28: 1.090
C12-H29: 1.090
C12-H30: 1.090

angle: value (degrees)
C1-C2-C3: 123.6
C2-C3-S4: 108.9
C2-C3-C9: 114.5
S4-C3-C9: 110.2
C3-S4-C5: 99.2
S4-C5-C6: 123.5
C5-C6-C7: 122.3
C6-C7-O8: 111.8
C3-C9-C10: 109.7
C3-C9-C11: 107.9
C3-C9-C12: 111.9
C10-C9-C11: 108.5
C10-C9-C12: 109.4
C11-C9-C12: 109.3